# Calculated reaction thermochemistry (isolated molecules, 298.15 K, ±0.03 eV)

reaction,type,reaction enthalpy (eV)
CSc1ccc(N(C)C)cc1 + O[N+](=O)[O-] (nitric acid) ⇌ CSc1ccc(N(C)C)cc1[N+](=O)[O-] + O (water),nitration of the aromatic ring with nitric acid,-1.192
CSc1ccc(N(C)C)cc1 + ClCl (chlorine) ⇌ CN(C)c1ccc(SCCl)cc1 + Cl (hydrogen chloride),chlorination of a saturated carbon,-1.215
CSc1ccc(N=[N+]=[N-])cc1 + [H][H] (hydrogen) ⇌ CSc1ccc(N)cc1 + N#N (nitrogen),reduction of the azide with hydrogen,-3.391
CSc1ccc(N=[N+]=[N-])cc1 + ClCl (chlorine) ⇌ [N-]=[N+]=Nc1ccc(SCCl)cc1 + Cl (hydrogen chloride),chlorination of a saturated carbon,-1.166
CSc1ccc(NC(C)=O)cc1 + ClCl (chlorine) ⇌ CSc1ccc(NC(C)=O)cc1Cl + Cl (hydrogen chloride),chlorination of the aromatic ring,-1.243
CSc1ccc(NC(C)=O)cc1 + ClCl (chlorine) ⇌ CSc1ccc(NC(=O)CCl)cc1 + Cl (hydrogen chloride),chlorination of a saturated carbon,-1.203
CSc1ccc(OO)cc1 + OO (hydrogen peroxide) ⇌ CS(=O)c1ccc(OO)cc1 + O (water),oxidation of the sulfur atom with hydrogen peroxide,-2.235
CSc1ccc(OO)cc1 + ClCl (chlorine) ⇌ CSc1ccc(OO)cc1Cl + Cl (hydrogen chloride),chlorination of the aromatic ring,-1.235
CSc1ccc(OS(=O)(=O)O)cc1 + O[N+](=O)[O-] (nitric acid) ⇌ CSc1ccc(OS(=O)(=O)O)cc1[N+](=O)[O-] + O (water),nitration of the aromatic ring with nitric acid,-0.999
CSc1ccc(OS(=O)(=O)O)cc1 + ClCl (chlorine) ⇌ CSc1ccc(OS(=O)(=O)O)cc1Cl + Cl (hydrogen chloride),chlorination of the aromatic ring,-1.128
CSc1ccc(S)cc1 + ClCl (chlorine) ⇌ CSc1ccc(S)cc1Cl + Cl (hydrogen chloride),chlorination of the aromatic ring,-1.238
CSc1ccc(S)cc1 + OO (hydrogen peroxide) ⇌ CS(=O)c1ccc(S)cc1 + O (water),oxidation of the sulfur atom with hydrogen peroxide,-2.236